# Calculated bonds broken and formed (gas phase, 298.15 K, bond dissociation enthalpies in kJ/mol, ±2 kJ/mol)

N#CC(CC(F)F)N=O + OO → O=NO + N#CC(O)CC(F)F
Broken: N-C in N#CC(CC(F)F)N=O 112, O-O in OO 210
Formed: N-O in O=NO 207, C-O in N#CC(O)CC(F)F 357
ΔH = 322 - 564 = -242 kJ/mol

CC(=O)NCC(=O)CS(C)(=O)=O + OO → CC(=O)NO + CS(=O)(=O)CC(=O)CO
Broken: N-C in CC(=O)NCC(=O)CS(C)(=O)=O 383, O-O in OO 210
Formed: N-O in CC(=O)NO 294, C-O in CS(=O)(=O)CC(=O)CO 375
ΔH = 593 - 669 = -76 kJ/mol